Bonds broken and formed (calculated, isolated molecules, 298.15 K, bond dissociation enthalpies in kcal/mol, ±0.5 kcal/mol)

O=NOc1ccccc1 (nitrosooxybenzene) + ClCl (chlorine) -> Cl (hydrogen chloride) + O=NOc1ccccc1Cl
Broken: H-C in O=NOc1ccccc1 (nitrosooxybenzene) 114.0, Cl-Cl in ClCl (chlorine) 57.8
Formed: H-Cl in Cl (hydrogen chloride) 103.0, C-Cl in O=NOc1ccccc1Cl 96.0
ΔH = 171.8 - 199.0 = -27.2 kcal/mol

COCCC(=O)SCC1CC1 + N (ammonia) -> NC1CC1 (aminocyclopropane) + COCCC(=O)SC
Broken: C-C in COCCC(=O)SCC1CC1 93.2, N-H in N (ammonia) 107.2
Formed: C-N in NC1CC1 (aminocyclopropane) 95.6, C-H in COCCC(=O)SC 95.6
ΔH = 200.4 - 191.2 = 9.2 kcal/mol